Calculated conformers (isolated molecules, atoms numbered as in the SMILES, hydrogens last, from a machine-learned potential, ±0.004 eV):

CC(=O)OC1C=CC=CC=C1

conformer: shape | relative energy (eV)
1: C1-C2-O4-C5 179°; C2-O4-C5-C6 164° | 0.000
2: C1-C2-O4-C5 -176°; C2-O4-C5-C6 73° | 0.022
3: C1-C2-O4-C5 180°; C2-O4-C5-C6 -68° | 0.240
4: C1-C2-O4-C5 7°; C2-O4-C5-C6 79° | 0.258

COc1ccc(C2C=CC=CC=C2)cc1

1: C1-O2-C3-C4 0°; C5-C6-C7-C8 119° | 0.000
2: C1-O2-C3-C4 -179°; C5-C6-C7-C8 -67° | 0.154
3: C1-O2-C3-C4 1°; C5-C6-C7-C8 -66° | 0.159